**Computed bond dissociation enthalpies (gas phase, 298.15 K, ±0.5 kcal/mol)**

C=CCC1CSCS1

bond	radicals formed	bond dissociation enthalpy (kcal/mol)
C-C	vinyl radical ([CH]=C) + [CH2]C1CSCS1	99.8
C-C	allyl radical ([CH2]C=C) + [CH]1CSCS1	67.3
C-H	[CH]=CCC1CSCS1 + hydrogen atom ([H])	111.6
C-H	C=[C]CC1CSCS1 + hydrogen atom ([H])	107.9
C-H	C=C[CH]C1CSCS1 + hydrogen atom ([H])	85.6
C-H	C=CC[C]1CSCS1 + hydrogen atom ([H])	91.6
C-H	C=CCC1[CH]SCS1 + hydrogen atom ([H])	92.0
C-H	C=CCC1CS[CH]S1 + hydrogen atom ([H])	86.4

CC#CC1CSCS1

bond	radicals formed	bond dissociation enthalpy (kcal/mol)
C-C	methyl radical ([CH3]) + [C]#CC1CSCS1	125.9
C-C	[C]#CC + [CH]1CSCS1	114.1
C-H	[CH2]C#CC1CSCS1 + hydrogen atom ([H])	90.7
C-H	CC#C[C]1CSCS1 + hydrogen atom ([H])	81.2
C-H	CC#CC1[CH]SCS1 + hydrogen atom ([H])	92.3
C-H	CC#CC1CS[CH]S1 + hydrogen atom ([H])	86.8

CC(=O)C1CSCS1

bond	radicals formed	bond dissociation enthalpy (kcal/mol)
C-C	methyl radical ([CH3]) + O=[C]C1CSCS1	85.4
C-C	acetyl radical (C[C]=O) + [CH]1CSCS1	74.3
C-H	[CH2]C(=O)C1CSCS1 + hydrogen atom ([H])	96.1
C-H	CC(=O)[C]1CSCS1 + hydrogen atom ([H])	80.6
C-H	CC(=O)C1[CH]SCS1 + hydrogen atom ([H])	90.9
C-H	CC(=O)C1CS[CH]S1 + hydrogen atom ([H])	87.3